Enthalpies of homolysis (computed, isolated molecules, 298.15 K, some bonds left out, ±2 kJ/mol):

CN(C)COC(=O)NCC1CC1:

bond	radicals formed	enthalpy of homolysis (kJ/mol)
C-N	methyl radical, [CH3] + C[N]COC(=O)NCC1CC1	342.4
C-N	C[N]C + [CH2]OC(=O)NCC1CC1	350.5
C-O	[CH2]N(C)C + [O]C(=O)NCC1CC1	358.1
C-O	CN(C)C[O] + O=[C]NCC1CC1	415.9
C-N	CN(C)CO[C]=O + [NH]CC1CC1	419.0
C-N	CN(C)COC([NH])=O + [CH2]C1CC1	391.5
C-C	[CH2]NC(=O)OCN(C)C + [CH]1CC1	392.0
C-H	[CH2]N(C)COC(=O)NCC1CC1 + hydrogen atom, [H]	396.5
C-H	CN(C)[CH]OC(=O)NCC1CC1 + hydrogen atom, [H]	409.2
N-H	CN(C)COC(=O)[N]CC1CC1 + hydrogen atom, [H]	449.8
C-H	CN(C)COC(=O)N[CH]C1CC1 + hydrogen atom, [H]	391.7
C-H	CN(C)COC(=O)NC[C]1CC1 + hydrogen atom, [H]	446.3
C-H	CN(C)COC(=O)NCC1[CH]C1 + hydrogen atom, [H]	455.7

COC(=O)c1ccc(C2CC2)nn1:

bond	radicals formed	enthalpy of homolysis (kJ/mol)
C-O	methyl radical, [CH3] + [O]C(=O)c1ccc(C2CC2)nn1	369.2
C-O	methoxy radical, C[O] + O=[C]c1ccc(C2CC2)nn1	421.3
C-C	CO[C]=O + [c]1ccc(C2CC2)nn1	425.9
C-C	COC(=O)c1cc[c]nn1 + [CH]1CC1	474.4
C-H	[CH2]OC(=O)c1ccc(C2CC2)nn1 + hydrogen atom, [H]	420.9
C-H	COC(=O)c1[c]cc(C2CC2)nn1 + hydrogen atom, [H]	474.0
C-H	COC(=O)c1c[c]c(C2CC2)nn1 + hydrogen atom, [H]	466.3
C-H	COC(=O)c1ccc([C]2CC2)nn1 + hydrogen atom, [H]	423.6
C-H	COC(=O)c1ccc(C2[CH]C2)nn1 + hydrogen atom, [H]	456.1

NC(=O)c1ccc(C(F)(F)F)nn1:

bond	radicals formed	enthalpy of homolysis (kJ/mol)
C-N	amino radical, [NH2] + O=[C]c1ccc(C(F)(F)F)nn1	447.9
C-C	N[C]=O + FC(F)(F)c1cc[c]nn1	426.0
C-C	NC(=O)c1cc[c]nn1 + F[C](F)F	435.0
C-F	NC(=O)c1ccc([C](F)F)nn1 + fluorine atom, [F]	492.5
N-H	[NH]C(=O)c1ccc(C(F)(F)F)nn1 + hydrogen atom, [H]	492.3
C-H	NC(=O)c1[c]cc(C(F)(F)F)nn1 + hydrogen atom, [H]	482.5
C-H	NC(=O)c1c[c]c(C(F)(F)F)nn1 + hydrogen atom, [H]	474.9

OCc1cc(C2CC2)no1:

bond	radicals formed	enthalpy of homolysis (kJ/mol)
C-O	hydroxyl radical, [OH] + [CH2]c1cc(C2CC2)no1	333.1
C-C	[CH2]O + [c]1cc(C2CC2)no1	442.3
C-C	OCc1c[c]no1 + [CH]1CC1	496.0
O-H	[O]Cc1cc(C2CC2)no1 + hydrogen atom, [H]	441.3
C-H	O[CH]c1cc(C2CC2)no1 + hydrogen atom, [H]	340.5
C-H	OCc1[c]c(C2CC2)no1 + hydrogen atom, [H]	506.8
C-H	OCc1cc([C]2CC2)no1 + hydrogen atom, [H]	425.5
C-H	OCc1cc(C2[CH]C2)no1 + hydrogen atom, [H]	455.5

Nc1cc(CO)[nH]n1:

bond	radicals formed	enthalpy of homolysis (kJ/mol)
C-N	amino radical, [NH2] + OCc1c[c]n[nH]1	456.1
C-C	Nc1c[c][nH]n1 + [CH2]O	446.0
C-O	[CH2]c1cc(N)n[nH]1 + hydroxyl radical, [OH]	338.9
N-H	[NH]c1cc(CO)[nH]n1 + hydrogen atom, [H]	377.5
C-H	Nc1[c]c(CO)[nH]n1 + hydrogen atom, [H]	504.6
C-H	Nc1cc([CH]O)[nH]n1 + hydrogen atom, [H]	353.5
O-H	Nc1cc(C[O])[nH]n1 + hydrogen atom, [H]	440.7
N-H	NC1=N[N]C(CO)=C1 + hydrogen atom, [H]	386.9

CC(=O)OC1CNC1=O:

bond	radicals formed	enthalpy of homolysis (kJ/mol)
C-C	methyl radical, [CH3] + O=[C]OC1CNC1=O	401.5
C-O	CC([O])=O + O=C1[CH]CN1	364.8
C-H	[CH2]C(=O)OC1CNC1=O + hydrogen atom, [H]	412.3
C-H	CC(=O)O[C]1CNC1=O + hydrogen atom, [H]	408.1
C-H	CC(=O)OC1[CH]NC1=O + hydrogen atom, [H]	411.9
N-H	CC(=O)OC1C[N]C1=O + hydrogen atom, [H]	454.6

CCC1C(=O)NC(=O)C1P(C)C:

bond	radicals formed	enthalpy of homolysis (kJ/mol)
C-C	methyl radical, [CH3] + [CH2]C1C(=O)NC(=O)C1P(C)C	380.0
C-C	ethyl radical, [CH2]C + CP(C)C1[CH]C(=O)NC1=O	346.7
C-P	CCC1[CH]C(=O)NC1=O + C[P]C	289.5
C-P	CCC1C(=O)NC(=O)C1[P]C + methyl radical, [CH3]	314.0
C-H	[CH2]CC1C(=O)NC(=O)C1P(C)C + hydrogen atom, [H]	424.2
C-H	C[CH]C1C(=O)NC(=O)C1P(C)C + hydrogen atom, [H]	415.7
C-H	CC[C]1C(=O)NC(=O)C1P(C)C + hydrogen atom, [H]	372.7
N-H	CCC1C(=O)[N]C(=O)C1P(C)C + hydrogen atom, [H]	489.7
C-H	CCC1[C](P(C)C)C(=O)NC1=O + hydrogen atom, [H]	369.3
C-H	[CH2]P(C)C1C(=O)NC(=O)C1CC + hydrogen atom, [H]	412.8

CN(C)COC(=O)c1cccc(F)c1:

bond	radicals formed	enthalpy of homolysis (kJ/mol)
C-N	methyl radical, [CH3] + C[N]COC(=O)c1cccc(F)c1	343.5
C-N	C[N]C + [CH2]OC(=O)c1cccc(F)c1	351.2
C-O	[CH2]N(C)C + [O]C(=O)c1cccc(F)c1	361.7
C-O	CN(C)C[O] + O=[C]c1cccc(F)c1	422.1
C-C	CN(C)CO[C]=O + Fc1c[c]ccc1	442.1
C-F	CN(C)COC(=O)c1c[c]ccc1 + fluorine atom, [F]	528.8
C-H	[CH2]N(C)COC(=O)c1cccc(F)c1 + hydrogen atom, [H]	402.5
C-H	CN(C)[CH]OC(=O)c1cccc(F)c1 + hydrogen atom, [H]	401.9
C-H	CN(C)COC(=O)c1[c]ccc(F)c1 + hydrogen atom, [H]	480.1
C-H	CN(C)COC(=O)c1c[c]cc(F)c1 + hydrogen atom, [H]	473.9
C-H	CN(C)COC(=O)c1cc[c]c(F)c1 + hydrogen atom, [H]	482.4
C-H	CN(C)COC(=O)c1[c]c(F)ccc1 + hydrogen atom, [H]	486.5